Reaction thermochemistry (calculated, gas phase, 298.15 K, ±0.8 kcal/mol)

reaction	type	heat of reaction (kcal/mol)	Gibbs energy of reaction (kcal/mol)
CN(C)COC(=O)C(N)C(C)(C)C + methane (C) ⇌ neopentane (CC(C)(C)C) + CN(C)COC(=O)CN	exchange of groups with methane	3.9	1.7
CN(C)COC(=O)C(N)C(C)(C)C + methane (C) ⇌ ethane (CC) + CC(C)C(N)C(=O)OCN(C)C	exchange of groups with methane	3.8	2.4
CN(C)COC(=O)C(N)C(C)(C)C + chlorine (ClCl) ⇌ CN(CCl)COC(=O)C(N)C(C)(C)C + hydrogen chloride (Cl)	chlorination of a saturated carbon	-32.2	-31.3
CN(C)COC(=O)C(N)C(C)(C)C + water (O) ⇌ CC(C)(C)C(N)C(=O)O + CN(C)CO	hydrolysis of the C(=O)-O bond	4.9	3.2
CN(C)COC(=O)C(N)C(C)(C)C + chlorine (ClCl) ⇌ CN(C)C(Cl)OC(=O)C(N)C(C)(C)C + hydrogen chloride (Cl)	chlorination of a saturated carbon	-32.3	-31.4
CC(=O)ON1CCC(F)C1 + methane (C) ⇌ ethane (CC) + O=CON1CCC(F)C1	exchange of groups with methane	8.7	8.2
CC(=O)ON1CCC(F)C1 + chlorine (ClCl) ⇌ CC(=O)ON1CC(F)CC1Cl + hydrogen chloride (Cl)	chlorination of a saturated carbon	-32.4	-31.8
CC(=O)ON1CCC(F)C1 + chlorine (ClCl) ⇌ CC(=O)ON1CCC(F)C1Cl + hydrogen chloride (Cl)	chlorination of a saturated carbon	-31.2	-30.8